Enthalpies of isomers (computed, isolated molecules, 298.15 K)

C9H17ClFN3S (±1 kJ/mol):

| isomer | enthalpy above the lowest of these (kJ/mol) |
| --- | --- |
| CS[C@H]1CN[C@]2(Cl)[C@H]1[C@@]2(F)NNC(C)C | 4 |
| CS[C@H]1CN[C@]2(Cl)[C@H]1[C@]2(F)NNC(C)C | 0 |

C20H32O3S (±1.4 kJ/mol):

| isomer | enthalpy above the lowest of these (kJ/mol) |
| --- | --- |
| O=C(O[C@H]1COCC[C@H]2CCCC[C@@H]2C1)[C@H]1CS[C@@H]2CCCC[C@@H]21 | 7 |
| O=C(O[C@H]1COCC[C@H]2CCCC[C@H]2C1)[C@H]1CS[C@@H]2CCCC[C@@H]21 | 6 |
| O=C(O[C@H]1COCC[C@H]2CCCC[C@@H]2C1)[C@H]1CS[C@H]2CCCC[C@@H]21 | 6 |
| O=C(O[C@H]1COCC[C@H]2CCCC[C@@H]2C1)[C@H]1CS[C@H]2CCCC[C@H]21 | 0 |

C11H8N2O3 (±3 kJ/mol):

| isomer | enthalpy above the lowest of these (kJ/mol) |
| --- | --- |
| C#C/C=N\C(=O)Cc1ccc([N+](=O)[O-])cc1 | 478 |
| C#CCC(=O)/N=C/c1ccc([N+](=O)[O-])cc1 | 465 |
| N#C/C=C\[C@H](C=O)c1ccc([N+](=O)[O-])cc1 | 369 |
| N#Cc1ccc(CC(=O)/N=C\C(=O)O)cc1 | 31 |
| N#Cc1ccc(/C=N/C(=O)CC(=O)O)cc1 | 0 |

C13H14FNO (±3 kJ/mol):

| isomer | enthalpy above the lowest of these (kJ/mol) |
| --- | --- |
| C#CCC/C(=N\Cc1ccc(F)cc1)OC | 165 |
| CC#CC/N=C(\Cc1ccc(F)cc1)OC | 157 |
| O=C1N[C@H](C2CCC2)[C@@H]1c1ccc(F)cc1 | 32 |
| C=C/C=C(\C(=O)N(C)C)c1ccc(F)cc1 | 19 |
| NC[C@H](Cc1ccc(F)cc1)c1ccco1 | 0 |

C12H13NO (±3 kJ/mol):

| isomer | enthalpy above the lowest of these (kJ/mol) |
| --- | --- |
| C#CC[C@H]1CN1c1ccc(OC)cc1 | 325 |
| Nc1ccc(CC=C=C[C@H]2CO2)cc1 | 263 |
| COc1cccc2cc(C3CC3)[nH]c12 | 97 |
| C=CCNC(=O)c1cccc(C=C)c1 | 62 |
| CC(=O)/N=C/C=C/c1ccc(C)cc1 | 38 |
| CC(=O)C[C@H](C#N)c1ccc(C)cc1 | 0 |

C11H11ClO2 (±1 kJ/mol):

| isomer | enthalpy above the lowest of these (kJ/mol) |
| --- | --- |
| CC(=O)C[C@H]1O[C@@H]1c1ccc(Cl)cc1 | 2 |
| CC(=O)C[C@H]1O[C@H]1c1ccc(Cl)cc1 | 0 |

C2H6NO4P (±0.8 kJ/mol):

| isomer | enthalpy above the lowest of these (kJ/mol) |
| --- | --- |
| N/C=C/OP(=O)(O)O | 20 |
| N/C=C\OP(=O)(O)O | 0 |

C9H21NOSi (±2 kJ/mol):

| isomer | enthalpy above the lowest of these (kJ/mol) |
| --- | --- |
| CC(C)(C)[C@H](C[Si](C)(C)C)N=O | 228 |
| COC/C=C/N(C)C[Si](C)(C)C | 194 |
| CC(C)(C)C/C(=N\O)[Si](C)(C)C | 165 |
| CN(/C=C/[Si](C)(C)C)CCCO | 124 |
| C[Si](C)(C)N(O)C1CCCCC1 | 112 |
| C[C@H]1C[C@@H](N)C[C@@H]([Si](C)(C)C)O1 | 50 |
| CC(C)CN(C=O)C[Si](C)(C)C | 20 |
| CCCN(C)C(=O)C[Si](C)(C)C | 0 |